**Reaction thermochemistry (calculated, isolated molecules, 298.15 K, from a machine-learned potential, ±4 kJ/mol)**

reaction: type | reaction enthalpy (kJ/mol) | Gibbs energy of reaction (kJ/mol)
- CC(=O)NCC(CCC(N)=O)S(C)(=O)=O + water, O ⇌ CC(=O)NCC(CCC(=O)O)S(C)(=O)=O + ammonia, N: hydrolysis of the C(=O)-N bond | 25 | 21
- CC(=O)NCC(CCC(N)=O)S(C)(=O)=O + chlorine, ClCl ⇌ CS(=O)(=O)C(CCC(N)=O)CNC(=O)CCl + hydrogen chloride, Cl: chlorination of a saturated carbon | -93 | -91
- CC(=O)NCC(CCC(N)=O)S(C)(=O)=O + methane, C ⇌ CC(CCC(N)=O)S(C)(=O)=O + N-methylacetamide, CNC(C)=O: exchange of groups with methane | 35 | 18
- CC(=O)NCC(CCC(N)=O)S(C)(=O)=O + water, O ⇌ acetic acid, CC(=O)O + CS(=O)(=O)C(CN)CCC(N)=O: hydrolysis of the C(=O)-N bond | 41 | 35
- CC(=O)NCC(CCC(N)=O)c1ccccc1 + chlorine, ClCl ⇌ CC(=O)NCC(Cl)(CCC(N)=O)c1ccccc1 + hydrogen chloride, Cl: chlorination of a saturated carbon | -122 | -119
- CC(=O)NCC(CCC(N)=O)c1ccccc1 + water, O ⇌ CC(=O)NCC(CCC(=O)O)c1ccccc1 + ammonia, N: hydrolysis of the C(=O)-N bond | 8 | 4
- CC(=O)NCC(CCC(N)=O)c1ccccc1 + chlorine, ClCl ⇌ CC(=O)NCC(CC(Cl)C(N)=O)c1ccccc1 + hydrogen chloride, Cl: chlorination of a saturated carbon | -118 | -118
- CC(=O)NCC(CCC(N)=O)c1ccccc1 + nitric acid, O[N+](=O)[O-] ⇌ CC(=O)NCC(CCC(N)=O)c1ccc([N+](=O)[O-])cc1 + water, O: nitration of the aromatic ring with nitric acid | -124 | -120